# Electron affinities of radicals, computed (isolated molecules, 298.15 K, ±0.6 kcal/mol)

| radical | anion | electron affinity (kcal/mol) |
| --- | --- | --- |
| [CH2]C(=O)OC(COc1ccccc1)C(C)C | [CH2-]C(=O)OC(COc1ccccc1)C(C)C | 49.9 |
| [CH2]S(=O)CC(OC(C)=O)C(F)(F)F | [CH2-]S(=O)CC(OC(C)=O)C(F)(F)F | 51.9 |
| [CH2]C(=O)OC(COc1ccccc1)C(C)=O | [CH2-]C(=O)OC(COc1ccccc1)C(C)=O | 52.5 |
| [CH2]C(=O)C(COc1ccccc1)OC(C)=O | [CH2-]C(=O)C(COc1ccccc1)OC(C)=O | 52.8 |
| CC(=O)O[C](COc1ccccc1)C(C)=O | CC(=O)O[C-](COc1ccccc1)C(C)=O | 53.9 |
| CC(=O)OC([CH]S(C)=O)C(F)(F)F | CC(=O)OC([CH-]S(C)=O)C(F)(F)F | 57.4 |
| [CH2]C(=O)OC(CS(C)=O)C(F)(F)F | [CH2-]C(=O)OC(CS(C)=O)C(F)(F)F | 60.5 |